Reaction enthalpies from bond strengths, computed (isolated molecules, 298.15 K, bond dissociation enthalpies in kcal/mol, from a machine-learned potential, ±0.7 kcal/mol):

CC(=O)c1cccc2ccc(C(=O)O)cc12 + CCl -> COC(=O)c1ccc2cccc(C(C)=O)c2c1 + Cl; broken O-H in CC(=O)c1cccc2ccc(C(=O)O)cc12 109.5, C-Cl in CCl 83.6; formed O-C in COC(=O)c1ccc2cccc(C(C)=O)c2c1 87.7, H-Cl in Cl 103.0; ΔH 193.1 - 190.7 = 2.4 kcal/mol

CC(=O)c1cccc2ccc(C(C)C)cc12 + Br -> CBr + CC(C)c1ccc2cccc(C=O)c2c1; broken C-C in CC(=O)c1cccc2ccc(C(C)C)cc12 82.0, Br-H in Br 87.2; formed C-Br in CBr 70.2, C-H in CC(C)c1ccc2cccc(C=O)c2c1 90.1; ΔH 169.2 - 160.3 = 8.9 kcal/mol

CC(=O)c1cccc2ccc(C(F)(F)F)cc12 + O -> Oc1cccc2ccc(C(F)(F)F)cc12 + CC=O; broken C-C in CC(=O)c1cccc2ccc(C(F)(F)F)cc12 95.0, O-H in O 118.6; formed C-O in Oc1cccc2ccc(C(F)(F)F)cc12 112.3, C-H in CC=O 89.1; ΔH 213.6 - 201.4 = 12.2 kcal/mol